## Computed bonds broken and formed (isolated molecules, 298.15 K, bond dissociation enthalpies in kJ/mol, ±2 kJ/mol)

CSN1CCC(O)C1 + water (O) → OC1CCN(O)C1 + methanethiol (CS): ΔH 127.9 kJ/mol
  broken: N-S in CSN1CCC(O)C1 247.0, O-H in water (O) 496.4
  formed: N-O in OC1CCN(O)C1 255.2, S-H in methanethiol (CS) 360.3

FC(F)(F)Oc1cccc(Cc2nncs2)c1 + hydrogen chloride (Cl) → Clc1nncs1 + Cc1cccc(OC(F)(F)F)c1: ΔH 59.7 kJ/mol
  broken: C-C in FC(F)(F)Oc1cccc(Cc2nncs2)c1 397.1, Cl-H in hydrogen chloride (Cl) 431.1
  formed: C-Cl in Clc1nncs1 392.7, C-H in Cc1cccc(OC(F)(F)F)c1 375.8

C#CCc1ccc(CC=C)s1 + methane (C) → ethylacetylene (C#CCC) + 2-allylthiophene (C=CCc1cccs1): ΔH 13.0 kJ/mol
  broken: C-C in C#CCc1ccc(CC=C)s1 396.7, C-H in methane (C) 438.0
  formed: C-C in ethylacetylene (C#CCC) 330.1, C-H in 2-allylthiophene (C=CCc1cccs1) 491.6

COCOC(=O)c1cccc(N)c1 + hydrogen fluoride (F) → NF + COCOC(=O)c1ccccc1: ΔH 243.7 kJ/mol
  broken: N-C in COCOC(=O)c1cccc(N)c1 437.9, F-H in hydrogen fluoride (F) 570.3
  formed: N-F in NF 291.8, C-H in COCOC(=O)c1ccccc1 472.7